Enthalpies of isomers (computed, isolated molecules, 298.15 K)

C13H11FO (±3 kJ/mol)

isomer: relative enthalpy (kJ/mol)
- FCc1cccc(Oc2ccccc2)c1: 0.0
- C/C(=C\c1ccco1)c1ccc(F)cc1: 49.4
- C=Cc1cc(Cc2ccccc2)oc1F: 72.0
- C#CC/C=C/[C@@H](C=O)c1ccc(F)cc1: 218.1

C7H12O2S (±0.8 kJ/mol)

- C[S@@](=O)C/C(O)=C/C1CC1: 0.0
- C[S@@](=O)C/C(O)=C\C1CC1: 9.8

C10H15FOSi (±2 kJ/mol)

- CC(C)CO[SiH2]c1ccc(F)cc1: 0.0
- CC(C)[SiH2]OCc1ccc(F)cc1: 13.5

C12H22N2O (±1 kJ/mol)

- C1COC[C@@H]2[C@H](C1)CC[C@@H]1NCNC[C@@H]21: 0.0
- C1COC[C@@H]2[C@@H](C1)CC[C@@H]1NCNC[C@@H]21: 1.4
- C1COC[C@@H]2[C@@H](C1)CC[C@H]1NCNC[C@@H]21: 5.3
- C1COC[C@@H]2[C@@H](C1)CC[C@H]1NCNC[C@H]21: 22.8

C14H21N3O4S (±1.3 kJ/mol)

- CC(=O)N[C@@H]1CNCC[C@H](CO)[C@]1(C)OC(=O)c1ccsn1: 0.0
- CC(=O)N[C@@H]1CNCC[C@@H](CO)[C@]1(C)OC(=O)c1ccsn1: 1.1
- CC(=O)N[C@@H]1CNCC[C@H](CO)[C@@]1(C)OC(=O)c1ccsn1: 3.4
- CC(=O)N[C@@H]1CNCC[C@@H](CO)[C@@]1(C)OC(=O)c1ccsn1: 10.7

C5H10BrNO2 (±0.8 kJ/mol)

- C[C@@H]1C[C@@](Br)(CO)NO1: 0.0
- C[C@@H]1C[C@](Br)(CO)NO1: 0.7

C9H12F2O2 (±1 kJ/mol)

- CC(=O)C[C@@H]1CC[C@@H](C(F)F)C1=O: 0.0
- CC(=O)C[C@@H]1CC[C@H](C(F)F)C1=O: 4.8

C7H15NO2 (±0.8 kJ/mol)

- OCC[C@@H]1NCCC[C@@H]1O: 0.0
- OCC[C@@H]1NCCC[C@H]1O: 0.9